Calculated conformers (isolated molecules, atoms numbered as in the SMILES, hydrogens last, machine-learned potential, ±0.004 eV)

C#CC[C@H]1N[C@H]1CC=C

{"conformer": "1", "shape": "C2-C3-C4-N5 -168°; N5-C6-C7-C8 158°; C6-C7-C8-C9 -8°", "relative_energy_ev": 0.000}
{"conformer": "2", "shape": "C2-C3-C4-N5 89°; N5-C6-C7-C8 153°; C6-C7-C8-C9 -5°", "relative_energy_ev": 0.004}
{"conformer": "3", "shape": "C2-C3-C4-N5 89°; N5-C6-C7-C8 -79°; C6-C7-C8-C9 -120°", "relative_energy_ev": 0.004}
{"conformer": "4", "shape": "C2-C3-C4-N5 86°; N5-C6-C7-C8 153°; C6-C7-C8-C9 118°", "relative_energy_ev": 0.011}
{"conformer": "5", "shape": "C2-C3-C4-N5 -166°; N5-C6-C7-C8 159°; C6-C7-C8-C9 -120°", "relative_energy_ev": 0.014}

C#CC[C@H]1N[C@@H]1CC=C

{"conformer": "1", "shape": "C2-C3-C4-N5 -156°; N5-C6-C7-C8 -47°; C6-C7-C8-C9 102°", "relative_energy_ev": 0.000}
{"conformer": "2", "shape": "C2-C3-C4-N5 -157°; N5-C6-C7-C8 75°; C6-C7-C8-C9 -5°", "relative_energy_ev": 0.004}
{"conformer": "3", "shape": "C2-C3-C4-N5 -157°; N5-C6-C7-C8 -158°; C6-C7-C8-C9 -120°", "relative_energy_ev": 0.009}
{"conformer": "4", "shape": "C2-C3-C4-N5 -38°; N5-C6-C7-C8 85°; C6-C7-C8-C9 -117°", "relative_energy_ev": 0.010}
{"conformer": "5", "shape": "C2-C3-C4-N5 -158°; N5-C6-C7-C8 72°; C6-C7-C8-C9 -120°", "relative_energy_ev": 0.019}

O=C(N[C@H]1CNCO1)c1nc(/C=N/[C@H]2CCN2)n[nH]1

{"conformer": "1", "shape": "O1-C2-N3-C4 9°; C2-N3-C4-C5 -47°; O1-C2-C9-N10 -179°; N10-C11-C12-N13 180°; C12-N13-C14-C15 -111°; hydrogen bond N6-H···O1 2.16 Å", "relative_energy_ev": 0.000}
{"conformer": "2", "shape": "O1-C2-N3-C4 9°; C2-N3-C4-C5 -47°; O1-C2-C9-N10 -179°; N10-C11-C12-N13 -1°; C12-N13-C14-C15 132°; hydrogen bond N6-H···O1 2.16 Å", "relative_energy_ev": 0.027}
{"conformer": "3", "shape": "O1-C2-N3-C4 -7°; C2-N3-C4-C5 76°; O1-C2-C9-N10 -179°; N10-C11-C12-N13 -178°; C12-N13-C14-C15 -110°", "relative_energy_ev": 0.043}
{"conformer": "4", "shape": "O1-C2-N3-C4 -7°; C2-N3-C4-C5 135°; O1-C2-C9-N10 -179°; N10-C11-C12-N13 -1°; C12-N13-C14-C15 -111°", "relative_energy_ev": 0.047}
{"conformer": "5", "shape": "O1-C2-N3-C4 6°; C2-N3-C4-C5 -59°; O1-C2-C9-N10 -179°; N10-C11-C12-N13 1°; C12-N13-C14-C15 -111°", "relative_energy_ev": 0.048}

O=C(N[C@H]1CNCO1)c1nc(/C=N/[C@@H]2CCN2)n[nH]1

{"conformer": "1", "shape": "O1-C2-N3-C4 -8°; C2-N3-C4-C5 76°; O1-C2-C9-N10 179°; N10-C11-C12-N13 -179°; C12-N13-C14-C15 -131°", "relative_energy_ev": 0.000}
{"conformer": "2", "shape": "O1-C2-N3-C4 -6°; C2-N3-C4-C5 65°; O1-C2-C9-N10 179°; N10-C11-C12-N13 2°; C12-N13-C14-C15 -131°", "relative_energy_ev": 0.002}
{"conformer": "3", "shape": "O1-C2-N3-C4 6°; C2-N3-C4-C5 -59°; O1-C2-C9-N10 -179°; N10-C11-C12-N13 0°; C12-N13-C14-C15 -130°", "relative_energy_ev": 0.009}
{"conformer": "4", "shape": "O1-C2-N3-C4 -6°; C2-N3-C4-C5 64°; O1-C2-C9-N10 178°; N10-C11-C12-N13 176°; C12-N13-C14-C15 -134°", "relative_energy_ev": 0.040}
{"conformer": "5", "shape": "O1-C2-N3-C4 8°; C2-N3-C4-C5 -61°; O1-C2-C9-N10 -180°; N10-C11-C12-N13 -2°; C12-N13-C14-C15 -134°", "relative_energy_ev": 0.158}